**Geometry, computed (gas phase, Å, at the energy minimum)**

31
C9H18O2S2
C -0.912 -0.885 1.312
H -0.027 -1.060 1.935
S 1.023 2.732 -0.880
H -0.517 -2.823 -3.511
H -1.423 -0.966 -0.770
O -0.907 2.841 1.487
C 0.473 -0.000 -0.580
H 2.375 2.444 1.115
H 2.997 1.477 -0.248
H -3.171 2.034 1.154
C -0.061 1.399 -0.295
C -0.528 -1.075 -0.154
C -0.408 1.558 1.181
H 0.902 -2.631 0.270
C -1.431 0.517 1.623
H 0.738 -3.844 -1.852
H -0.974 1.561 -0.872
H 3.221 3.230 -0.221
H -1.577 0.625 2.697
H 0.694 -0.080 -1.644
H -0.403 3.467 0.953
C 0.020 -2.485 -0.361
C 2.543 2.422 0.040
C 0.402 -2.805 -1.790
S -3.058 0.741 0.833
H 1.413 -0.155 -0.037
H -0.733 -3.207 -0.035
O -0.742 -2.597 -2.608
H 0.499 1.361 1.772
H 1.227 -2.167 -2.118
H -1.657 -1.627 1.605
SMILES: CS[C@H]1C[C@@H](CCO)C[C@H](S)[C@@H]1O

52
C16H28N4O2S2
N 1.992 -1.071 -2.727
H -1.552 -2.350 0.808
S 4.811 -1.506 -0.045
H 0.841 0.632 -2.166
C -2.866 -0.505 0.079
H 2.355 -1.246 1.552
H 3.506 -2.575 -2.683
C 1.325 -1.077 1.876
H -0.446 -0.015 3.437
C -3.458 0.765 -0.505
H 3.361 0.837 0.921
H -4.340 0.539 -1.104
H 1.870 0.736 2.776
H 2.844 2.081 -0.204
H -2.014 1.726 4.795
C 0.401 -1.844 0.944
C 3.094 -1.693 -2.225
H 0.645 -1.599 -0.097
N -1.015 -1.602 1.226
S -0.048 2.334 3.546
O -2.132 -0.332 -4.235
H -2.359 0.733 2.307
H 0.281 -1.053 -3.906
C -1.471 -0.326 0.665
C -1.443 0.789 1.710
H 1.083 2.172 1.043
C 3.505 -0.998 -1.104
H -1.491 1.607 -3.047
C -0.257 0.743 2.676
H -2.831 -1.275 -0.692
C -1.699 2.592 4.215
O -2.526 1.508 -1.312
C 2.585 1.097 0.190
C 1.106 0.430 2.042
H -2.426 2.800 3.434
H -2.650 -1.081 -4.534
H 1.801 -1.042 -4.819
H -3.546 -0.849 0.864
H -1.634 3.453 4.877
C -2.203 1.001 -2.499
H 5.711 -0.575 -0.390
C 2.606 0.092 -0.920
H -1.448 1.750 1.192
H 0.595 -2.908 1.085
H 1.240 -1.504 2.878
N -2.691 -0.085 -2.953
C 1.296 -1.442 -3.941
N 1.260 1.202 0.809
H 1.255 -2.526 -4.018
C 1.699 0.017 -1.952
H -0.795 -0.029 -0.144
H -3.727 1.468 0.279
SMILES: CS[C@H]1C[C@H](CCO/C=N/O)NCC[C@H]1NCc1cn(C)cc1S

52
C16H28N4O2S2
C 2.827 -5.336 1.808
H -1.518 -2.502 1.601
H -2.242 -0.383 2.136
H -0.157 -0.799 3.742
H 0.638 -0.882 -1.250
C -1.203 1.462 1.865
H -2.038 2.156 1.753
C 0.261 2.866 -4.482
C 1.293 -2.904 -0.391
C 0.334 -2.964 0.660
O -1.928 2.867 -4.722
C 2.299 -3.791 -0.085
S -0.974 1.484 3.672
H -3.118 -0.658 -0.095
C -0.002 2.082 1.152
H -2.522 2.739 -5.464
H 1.716 2.095 -2.499
S 1.163 -1.954 -1.861
H -1.431 0.238 -1.572
H 3.373 -4.846 2.614
C 0.246 0.189 3.956
N -0.558 -0.728 0.905
C -2.116 0.945 -1.085
N -1.463 2.232 -0.846
H 1.159 0.356 3.386
C -2.681 0.307 0.175
H 0.076 3.110 1.514
H -3.496 0.926 0.556
C -1.686 0.107 1.321
H 1.279 2.774 -4.838
H 0.923 1.577 1.444
C -0.905 -2.144 0.760
H 1.907 3.857 -2.652
H 0.335 1.145 -0.745
H -2.940 1.118 -1.778
H 0.178 -0.668 1.596
H 0.387 -4.222 2.501
H 3.199 -4.041 -0.619
C 0.806 -3.887 1.567
H 0.492 0.238 5.015
C 1.222 3.059 -2.355
N 1.984 -4.399 1.101
O 0.053 3.114 -3.183
N -0.671 2.733 -5.338
H 3.540 -5.765 1.110
H 0.273 4.175 -0.788
H -1.453 2.728 -1.726
H 1.707 3.276 -0.315
C 0.794 3.223 -0.914
H 2.221 -6.138 2.223
H -1.500 -2.262 -0.148
C -0.082 2.093 -0.380
SMILES: CS[C@H]1C[C@H](CCO/C=N\O)NCC[C@H]1NCc1cn(C)cc1S

52
C16H28N4O2S2
S -3.474 3.169 1.926
H -1.292 -1.169 5.361
H -1.029 1.335 -2.428
C -2.976 1.646 2.648
H 2.402 -3.081 -2.107
N 0.940 -1.763 -5.222
H -0.708 2.635 -0.550
C 1.941 -0.699 -0.397
H -1.839 0.288 6.200
C -2.107 -0.396 2.966
C 1.845 -2.662 -5.218
H 2.728 -0.569 -3.754
C 1.238 0.710 3.415
C 1.955 -0.115 -1.812
H -1.632 -1.358 2.883
C -2.482 0.487 1.980
H 1.313 -1.593 -0.398
H 0.491 2.143 -2.792
H 2.492 0.845 -1.794
H -0.239 1.380 1.326
H -4.699 2.803 1.526
N -0.961 -0.181 0.208
C 0.019 1.402 -2.131
C -2.112 -0.462 5.462
H 2.955 -1.005 -0.125
H 0.203 1.047 3.387
H -2.584 1.214 -0.003
C 1.434 0.257 0.676
H 0.983 -2.346 -2.873
H -0.231 -0.957 -6.437
H 1.909 1.545 3.217
H -3.006 -0.487 0.152
H -0.895 -0.510 -0.748
C -2.315 0.279 0.508
H -3.138 2.050 4.838
H 1.028 2.494 -0.560
H 2.173 -3.174 -6.114
C -2.875 1.420 4.007
H 3.745 -1.142 -2.439
O 2.475 -3.059 -4.112
N -2.339 0.179 4.186
H 0.544 -0.188 -3.284
H -3.000 -0.992 5.802
C 2.070 -2.411 -2.894
C 0.043 0.852 0.412
H 1.454 0.319 4.407
S 1.535 -0.636 2.256
O 0.477 -1.592 -6.549
N 0.587 0.068 -2.304
H 2.136 1.093 0.757
C 0.107 1.923 -0.695
C 2.711 -1.035 -2.768
SMILES: CS[C@H]1C[C@@H](CCO/C=N/O)NCC[C@H]1NCc1cn(C)cc1S